One bond to hydrogen stretched or pressed: computed positions (Å) and forces (eV/Å, ±0.009); atoms in the order of the SMILES, hydrogens last

| molecule | bond | relaxed length (Å) | length (Å) | force on H, away from its neighbour (eV/Å) | energy above the relaxed shape (eV) |
| --- | --- | --- | --- | --- | --- |
| CC(=O)O/N=C/CCO | C7–H15 | 1.092 | 1.203 | -2.591 | 0.158 |
| CC(C)/C=C/[C@H]([SiH3])C=O | C1–H12 | 1.092 | 1.420 | -4.413 | 0.983 |
| CCC/C(=N/O)C(N)=O | C1–H10 | 1.089 | 1.307 | -3.928 | 0.525 |
| c1cc([C@H]2C[C@@H]2c2ccncc2)ccn1 | C6–H21 | 1.082 | 1.299 | -4.095 | 0.544 |

# CC(=O)O/N=C/CCO

atom x y z Fx Fy Fz
C1 2.568 2.001 1.570 0.008 0.008 0.009
C2 1.489 0.974 1.410 0.010 -0.004 0.034
O3 1.079 0.233 2.253 0.000 0.001 -0.014
O4 1.025 1.010 0.120 -0.012 -0.013 -0.027
N5 0.103 -0.033 -0.132 0.018 -0.015 0.070
C6 -0.599 0.245 -1.155 -0.148 0.070 -0.080
C7 -1.629 -0.736 -1.609 -2.026 1.004 0.138
C8 -1.656 -2.023 -0.795 -0.109 0.083 0.022
O9 -1.999 -1.808 0.555 -0.010 -0.034 -0.002
H10 2.262 2.947 1.129 0.004 -0.003 -0.002
H11 3.463 1.662 1.050 -0.006 0.005 0.001
H12 2.784 2.125 2.625 -0.005 -0.007 -0.018
H13 -0.470 1.188 -1.681 0.000 -0.026 0.010
H14 -1.450 -0.968 -2.663 -0.085 0.048 -0.002
H15 -2.705 -0.201 -1.552 2.327 -1.132 -0.128
H16 -0.691 -2.530 -0.879 0.018 0.019 -0.015
H17 -2.418 -2.682 -1.205 0.000 -0.016 -0.008
H18 -1.255 -1.355 0.964 0.017 0.014 0.012

# CC(C)/C=C/[C@H]([SiH3])C=O

atom x y z Fx Fy Fz
C1 0.626 -2.685 0.330 0.966 0.225 3.288
C2 1.118 -1.440 -0.405 0.113 0.023 0.432
C3 2.642 -1.364 -0.369 0.026 0.007 -0.020
C4 0.516 -0.207 0.199 -0.013 0.052 0.006
C5 -0.273 0.650 -0.451 0.005 -0.011 -0.012
C6 -0.891 1.864 0.172 0.004 -0.019 -0.011
Si7 -2.619 1.375 0.793 0.013 0.001 0.035
C8 -1.033 3.025 -0.760 -0.006 0.002 -0.028
O9 -1.034 2.943 -1.966 0.004 -0.001 0.019
H10 1.059 -3.587 -0.104 0.115 -0.011 0.289
H11 -0.459 -2.767 0.285 0.053 0.025 0.308
H12 1.008 -2.634 1.697 -1.194 -0.180 -4.245
H13 0.793 -1.496 -1.447 -0.045 -0.092 -0.007
H14 2.994 -1.290 0.661 -0.026 0.000 -0.002
H15 3.006 -0.495 -0.915 -0.004 -0.004 -0.014
H16 3.084 -2.259 -0.808 0.000 0.001 -0.002
H17 0.759 -0.021 1.244 0.007 -0.028 -0.015
H18 -0.524 0.478 -1.491 -0.004 0.006 0.003
H19 -0.344 2.193 1.059 0.003 -0.002 0.004
H20 -2.442 0.444 1.921 -0.006 0.001 -0.007
H21 -3.344 0.718 -0.307 -0.010 -0.001 -0.013
H22 -3.370 2.565 1.245 0.004 0.001 -0.004
H23 -1.182 4.003 -0.267 -0.004 0.007 0.001

# CCC/C(=N/O)C(N)=O

atom x y z Fx Fy Fz
C1 -0.085 1.906 -2.251 -3.084 1.063 0.503
C2 0.358 1.091 -1.045 -0.274 0.088 0.014
C3 -0.542 -0.126 -0.835 0.013 -0.001 -0.008
C4 -0.166 -0.907 0.387 0.003 -0.002 0.030
N5 0.324 -2.071 0.179 0.016 -0.017 -0.015
O6 0.668 -2.776 1.346 -0.006 0.012 0.010
C7 -0.450 -0.220 1.710 0.023 -0.041 -0.023
N8 0.282 -0.585 2.785 0.016 -0.018 0.003
O9 -1.280 0.669 1.739 -0.032 0.043 0.004
H10 -1.308 2.339 -2.089 3.672 -1.297 -0.516
H11 0.559 2.771 -2.403 -0.177 0.080 0.031
H12 -0.061 1.304 -3.160 -0.199 0.051 0.011
H13 1.388 0.754 -1.180 0.018 0.015 -0.053
H14 0.335 1.715 -0.152 0.007 -0.006 0.005
H15 -0.479 -0.793 -1.694 -0.010 0.007 0.007
H16 -1.574 0.207 -0.723 0.018 0.014 -0.005
H17 0.990 -3.605 0.987 0.006 -0.006 -0.005
H18 0.800 -1.445 2.771 -0.008 0.011 0.001
H19 0.035 -0.157 3.659 -0.001 0.004 0.006

# c1cc([C@H]2C[C@@H]2c2ccncc2)ccn1

atom x y z Fx Fy Fz
C1 2.898 -2.275 -1.203 0.006 0.027 0.010
C2 2.016 -1.252 -0.884 0.028 0.013 -0.002
C3 0.652 -1.437 -1.102 -0.015 -0.024 -0.031
C4 -0.321 -0.356 -0.787 0.088 -0.078 0.083
C5 -1.666 -0.671 -0.218 0.028 -0.100 0.111
C6 -0.622 -0.022 0.659 1.564 -2.221 2.418
C7 -0.755 1.390 1.080 0.118 -0.140 0.193
C8 -0.247 1.811 2.306 -0.002 0.061 0.012
C9 -0.371 3.145 2.676 -0.021 -0.011 -0.021
N10 -0.959 4.076 1.921 0.006 0.000 0.013
C11 -1.445 3.666 0.747 0.020 -0.042 0.005
C12 -1.371 2.358 0.288 -0.022 0.007 -0.026
C13 0.253 -2.656 -1.637 -0.037 0.003 -0.004
C14 1.215 -3.619 -1.925 -0.022 -0.035 -0.007
N15 2.521 -3.450 -1.717 0.019 -0.013 -0.004
H16 3.961 -2.150 -1.036 -0.023 -0.003 -0.005
H17 2.385 -0.325 -0.466 -0.001 -0.001 0.002
H18 -0.266 0.507 -1.440 0.022 0.019 0.015
H19 -1.896 -1.706 -0.013 -0.001 0.022 -0.023
H20 -2.506 -0.063 -0.518 -0.016 0.016 0.014
H21 -0.059 -0.799 1.534 -1.763 2.470 -2.750
H22 0.243 1.111 2.968 -0.009 -0.013 -0.015
H23 0.019 3.482 3.628 0.009 0.004 0.006
H24 -1.920 4.425 0.139 -0.011 0.011 -0.008
H25 -1.795 2.112 -0.676 0.001 0.002 -0.007
H26 -0.791 -2.857 -1.834 0.020 0.002 0.004
H27 0.919 -4.573 -2.346 0.013 0.024 0.014